Calculated positions (Å), a relaxed molecule. Atoms in the order of the SMILES, hydrogens last

C/C(=C\c1ccncc1)CC(=O)O

| atom | x (Å) | y (Å) | z (Å) |
| --- | --- | --- | --- |
| C1 | 0.371 | 1.209 | 1.333 |
| C2 | 0.678 | -0.165 | 0.816 |
| C3 | -0.028 | -0.818 | -0.119 |
| C4 | -1.195 | -0.325 | -0.863 |
| C5 | -2.239 | -1.198 | -1.170 |
| C6 | -3.335 | -0.732 | -1.882 |
| N7 | -3.460 | 0.524 | -2.318 |
| C8 | -2.448 | 1.352 | -2.043 |
| C9 | -1.312 | 0.983 | -1.333 |
| C10 | 1.853 | -0.851 | 1.451 |
| C11 | 3.169 | -0.173 | 1.153 |
| O12 | 3.338 | 0.770 | 0.427 |
| O13 | 4.179 | -0.778 | 1.811 |
| H14 | 0.523 | 1.236 | 2.413 |
| H15 | 1.046 | 1.943 | 0.895 |
| H16 | -0.654 | 1.502 | 1.124 |
| H17 | 0.262 | -1.838 | -0.350 |
| H18 | -2.202 | -2.231 | -0.851 |
| H19 | -4.155 | -1.400 | -2.117 |
| H20 | -2.548 | 2.362 | -2.416 |
| H21 | -0.520 | 1.701 | -1.179 |
| H22 | 1.942 | -1.885 | 1.117 |
| H23 | 1.749 | -0.881 | 2.539 |
| H24 | 4.985 | -0.308 | 1.562 |

Bonds of each atom but hydrogen, with their lengths:
C1: C2 1.500, H14 1.091, H15 1.089, H16 1.086
C2: C1 1.500, C3 1.341, C10 1.501
C3: C2 1.341, C4 1.469, H17 1.085
C4: C3 1.469, C5 1.395, C9 1.395
C5: C4 1.395, C6 1.388, H18 1.082
C6: C5 1.388, N7 1.335, H19 1.083
N7: C6 1.335, C8 1.336
C8: N7 1.336, C9 1.390, H20 1.081
C9: C4 1.395, C8 1.390, H21 1.080
C10: C2 1.501, C11 1.510, H22 1.090, H23 1.093
C11: C10 1.510, O12 1.202, O13 1.349
O12: C11 1.202
O13: C11 1.349, H24 0.966

Angles: C1–C2–C3 125°, C1–C2–C10 116°, C3–C2–C10 119°, C2–C3–C4 127°, C3–C4–C5 120°, C3–C4–C9 124°, C5–C4–C9 117°, C4–C5–C6 120°, C5–C6–N7 124°, C6–N7–C8 116°, N7–C8–C9 124°, C4–C9–C8 119°, C2–C10–C11 113°, C10–C11–O12 126°, C10–C11–O13 111°, O12–C11–O13 123°

C2=C3 E: C10 and C4 on opposite sides